A molecule relaxed and distorted: computed positions (Å); atoms in the order of the SMILES, hydrogens last

## CC(=O)N/C=C(/C)CO

Relaxed:
20
positions
C -1.66 -1.84 2.31
C -0.37 -1.67 1.54
O 0.55 -2.45 1.64
N -0.34 -0.59 0.71
C 0.74 -0.33 -0.13
C 0.86 0.75 -0.92
C 2.08 0.95 -1.76
C -0.18 1.84 -0.97
O -1.53 1.37 -0.90
H -2.23 -2.65 1.86
H -2.27 -0.94 2.32
H -1.41 -2.13 3.33
H -1.15 0.01 0.62
H 1.50 -1.09 -0.08
H 2.80 0.15 -1.61
H 2.57 1.90 -1.51
H 1.83 0.99 -2.82
H -0.04 2.43 -1.87
H -0.07 2.51 -0.11
H -1.68 0.80 -1.66

1.24 eV higher:
20
positions
C -1.62 -1.80 2.30
C -0.41 -1.70 1.50
O 0.58 -2.48 1.60
N -0.29 -0.58 0.75
C 0.72 -0.30 -0.18
C 0.89 0.71 -0.93
C 2.13 0.97 -1.75
C -0.19 1.82 -1.07
O -1.55 1.32 -0.91
H -2.26 -2.67 1.94
H -2.27 -0.94 2.37
H -1.46 -2.22 3.32
H -1.05 -0.01 0.65
H 1.45 -1.08 -0.10
H 2.84 0.19 -1.63
H 2.57 1.92 -1.46
H 1.83 0.98 -2.76
H -0.06 2.48 -1.84
H 0.00 2.49 -0.10
H -1.69 0.79 -1.62